**Conformers, calculated (isolated molecules, atoms numbered as in the SMILES, hydrogens last, ±0.4 kJ/mol)**

C=C[C@H]1CCC[C@H](C(F)(F)F)N1

conformer	shape	ΔE (kJ/mol)
1	C1-C2-C3-C4 120°; C6-C7-C8-F9 61°; C2 on C3 equatorial; C8 on C7 axial	0.00
2	C1-C2-C3-C4 -110°; C6-C7-C8-F9 -60°; C2 on C3 equatorial; C8 on C7 axial	2.46
3	C1-C2-C3-C4 -137°; C6-C7-C8-F9 -177°; C2 on C3 axial; C8 on C7 equatorial	3.24
4	C1-C2-C3-C4 -143°; C6-C7-C8-F9 172°; C2 on C3 axial; C8 on C7 equatorial	6.15
5	C1-C2-C3-C4 12°; C6-C7-C8-F9 -176°; C2 on C3 axial; C8 on C7 equatorial	6.41

C=C[C@H]1CCC[C@@H](C(F)(F)F)N1

conformer	shape	ΔE (kJ/mol)
1	C1-C2-C3-C4 118°; C6-C7-C8-F9 177°; C2 on C3 equatorial; C8 on C7 equatorial	0.00
2	C1-C2-C3-C4 -111°; C6-C7-C8-F9 -64°; C2 on C3 equatorial; C8 on C7 equatorial	1.36
3	C1-C2-C3-C4 -132°; C6-C7-C8-F9 -173°; C2 on C3 equatorial; C8 on C7 equatorial	6.44
4	C1-C2-C3-C4 6°; C6-C7-C8-F9 176°; C2 on C3 equatorial; C8 on C7 equatorial	7.64
5	C1-C2-C3-C4 113°; C6-C7-C8-F9 67°; C2 on C3 equatorial; C8 on C7 equatorial	10.93

C=C[C@H]1CCC[C@H](C=O)N1

conformer	shape	ΔE (kJ/mol)
1	C1-C2-C3-C4 -112°; C6-C7-C8-O9 -136°; C2 on C3 equatorial; C8 on C7 axial	0.00
2	C1-C2-C3-C4 -133°; C6-C7-C8-O9 19°; C2 on C3 equatorial; C8 on C7 axial	2.49
3	C1-C2-C3-C4 -138°; C6-C7-C8-O9 -139°; C2 on C3 axial; C8 on C7 equatorial	4.15
4	C1-C2-C3-C4 114°; C6-C7-C8-O9 18°; C2 on C3 equatorial; C8 on C7 axial	6.41
5	C1-C2-C3-C4 120°; C6-C7-C8-O9 101°; C2 on C3 axial; C8 on C7 equatorial	7.67

C=C[C@H]1CCC[C@@H](C=O)N1

conformer	shape	ΔE (kJ/mol)
1	C1-C2-C3-C4 118°; C6-C7-C8-O9 138°; C2 on C3 equatorial; C8 on C7 equatorial	0.00
2	C1-C2-C3-C4 -111°; C6-C7-C8-O9 138°; C2 on C3 equatorial; C8 on C7 equatorial	1.00
3	C1-C2-C3-C4 119°; C6-C7-C8-O9 -100°; C2 on C3 equatorial; C8 on C7 equatorial	2.15
4	C1-C2-C3-C4 -111°; C6-C7-C8-O9 -98°; C2 on C3 equatorial; C8 on C7 equatorial	3.89

C=C[C@H]1CCC[C@@H](F)N1

conformer	shape	ΔE (kJ/mol)
1	C1-C2-C3-C4 118°; C2 on C3 axial; F8 on C7 axial	0.00
2	C1-C2-C3-C4 20°; C2 on C3 axial; F8 on C7 axial	7.60
3	C1-C2-C3-C4 117°; C2 on C3 equatorial; F8 on C7 equatorial	9.24
4	C1-C2-C3-C4 -112°; C2 on C3 equatorial; F8 on C7 equatorial	10.45
5	C1-C2-C3-C4 -132°; C2 on C3 equatorial; F8 on C7 equatorial	15.18

C=C[C@H]1CCC[C@H](N(C)C)N1

conformer	shape	ΔE (kJ/mol)
1	C1-C2-C3-C4 120°; C6-C7-N8-C9 -178°; C2 on C3 equatorial; N8 on C7 axial	0.00
2	C1-C2-C3-C4 -136°; C6-C7-N8-C9 74°; C2 on C3 axial; N8 on C7 equatorial	5.09
3	C1-C2-C3-C4 8°; C6-C7-N8-C9 59°; C2 on C3 equatorial; N8 on C7 axial	8.06
4	C1-C2-C3-C4 12°; C6-C7-N8-C9 75°; C2 on C3 axial; N8 on C7 equatorial	8.25
5	C1-C2-C3-C4 -135°; C6-C7-N8-C9 165°; C2 on C3 axial; N8 on C7 equatorial	9.17